# Reaction enthalpies from bond strengths, computed (gas phase, 298.15 K, bond dissociation enthalpies in kJ/mol, machine-learned potential, ±2 kJ/mol)

CNC(=O)OCCN + hydrogen, [H][H] → CNC(=O)OC + methylamine, CN
Broken: C-C in CNC(=O)OCCN 345.0, H-H in hydrogen, [H][H] 435.4
Formed: C-H in CNC(=O)OC 414.1, C-H in methylamine, CN 387.8
ΔH = 780.4 - 801.9 = -21.5 kJ/mol

COC(=O)c1nc(C(C)=O)co1 + hydrogen, [H][H] → methyl formate, COC=O + CC(=O)c1cocn1
Broken: C-C in COC(=O)c1nc(C(C)=O)co1 455.6, H-H in hydrogen, [H][H] 435.4
Formed: C-H in methyl formate, COC=O 415.9, C-H in CC(=O)c1cocn1 499.2
ΔH = 891.0 - 915.1 = -24.1 kJ/mol